Computed positions (Å), relaxed molecules. Atoms in the order of the SMILES, hydrogens last

## C#CC(=C)CO/C=C\N(C)C

atom x y z
C1 4.821 -0.935 -0.958
C2 3.701 -0.659 -0.600
C3 2.365 -0.287 -0.254
C4 1.762 -0.730 0.855
C5 1.701 0.651 -1.237
O6 0.358 0.930 -0.909
C7 -0.509 -0.073 -1.260
C8 -1.552 -0.435 -0.505
N9 -1.892 0.064 0.759
C10 -1.945 1.515 0.881
C11 -3.084 -0.558 1.308
H12 5.809 -1.194 -1.251
H13 0.749 -0.438 1.091
H14 2.284 -1.395 1.527
H15 1.770 0.227 -2.244
H16 2.226 1.605 -1.240
H17 -0.327 -0.551 -2.215
H18 -2.177 -1.228 -0.895
H19 -2.095 1.772 1.928
H20 -2.774 1.937 0.296
H21 -1.015 1.953 0.538
H22 -2.989 -1.641 1.262
H23 -3.995 -0.260 0.771
H24 -3.191 -0.269 2.352

## C#CC(=C=O)CBr

atom x y z
C1 1.580 -1.704 0.739
C2 0.816 -0.937 0.206
C3 -0.077 -0.005 -0.389
C4 -0.583 -0.281 -1.585
O5 -1.023 -0.496 -2.632
C6 -0.504 1.243 0.303
Br7 -1.806 0.902 1.731
H8 2.251 -2.382 1.205
H9 -0.987 1.940 -0.373
H10 0.335 1.719 0.796